# Proton affinities (calculated, isolated molecules, 298.15 K, machine-learned potential, ±1.8 kJ/mol)

## CC#CCC(=N)N

| ion formed | atom | proton affinity (kJ/mol) |
| --- | --- | --- |
| CC#CCC(N)=[NH2+] | N | 986.2 |

## CC(=O)CC(=N)N

| ion formed | atom | proton affinity (kJ/mol) |
| --- | --- | --- |
| CC(=O)CC(N)=[NH2+] | N | 983.9 |

## CC(=O)NCC(=N)N

| ion formed | atom | proton affinity (kJ/mol) |
| --- | --- | --- |
| CC(=O)NCC(N)=[NH2+] | N | 988.9 |